# Computed bond lengths and angles (isolated molecules, atoms numbered as in the SMILES, hydrogens last)

## NC(=O)c1[nH]ccc1OC(F)(F)F

bond,length (Å)
N1-C2,1.352
C2=O3,1.222
C2-C4,1.469
C4:N5,1.364
N5:C6,1.357
C6:C7,1.380
C7:C8,1.409
C8-O9,1.390
O9-C10,1.353
C10-F11,1.331
C10-F12,1.321
C10-F13,1.329
C8:C4,1.379
N1-H14,1.003
N1-H15,1.003
N5-H16,1.006
C6-H17,1.074
C7-H18,1.074

angle,value (degrees)
N1-C2-O3,123.7
N1-C2-C4,116.1
O3-C2-C4,120.1
C2-C4-N5,118.5
C2-C4-C8,135.3
N5-C4-C8,106.2
C4-N5-C6,110.4
N5-C6-C7,108.6
C6-C7-C8,105.6
C7-C8-O9,127.8
C7-C8-C4,109.2
O9-C8-C4,122.9
C8-O9-C10,116.0
O9-C10-F11,112.4

## NC(=O)c1[nH]ncc1OCC/N=C/n1cnnn1

bond,length (Å)
N1-C2,1.355
C2=O3,1.218
C2-C4,1.473
C4:N5,1.352
N5:N6,1.329
N6:C7,1.336
C7:C8,1.407
C8-O9,1.362
O9-C10,1.427
C10-C11,1.517
C11-N12,1.451
N12=C13,1.259
C13-N14,1.403
N14:C15,1.348
C15:N16,1.307
N16:N17,1.370
N17:N18,1.283
C8:C4,1.384
N18:N14,1.352
N1-H19,1.006
N1-H20,1.004
N5-H21,1.006
C7-H22,1.076
C10-H23,1.091
C10-H24,1.086
C11-H25,1.090
C11-H26,1.095
C13-H27,1.089
C15-H28,1.073

angle,value (degrees)
N1-C2-O3,124.4
N1-C2-C4,114.9
O3-C2-C4,120.6
C2-C4-N5,120.1
C2-C4-C8,134.5
N5-C4-C8,105.4
C4-N5-N6,113.6
N5-N6-C7,105.1
N6-C7-C8,110.5
C7-C8-O9,130.7
C7-C8-C4,105.4
O9-C8-C4,123.9
C8-O9-C10,114.9
O9-C10-C11,111.5

## NC(=O)c1[nH]ncc1OCC/N=C\n1cnnn1

bond,length (Å)
N1-C2,1.358
C2=O3,1.221
C2-C4,1.468
C4:N5,1.353
N5:N6,1.329
N6:C7,1.336
C7:C8,1.406
C8-O9,1.362
O9-C10,1.431
C10-C11,1.517
C11-N12,1.452
N12=C13,1.257
C13-N14,1.426
N14:C15,1.351
C15:N16,1.306
N16:N17,1.365
N17:N18,1.283
C8:C4,1.385
N18:N14,1.358
N1-H19,1.007
N1-H20,1.004
N5-H21,1.006
C7-H22,1.076
C10-H23,1.091
C10-H24,1.086
C11-H25,1.087
C11-H26,1.091
C13-H27,1.084
C15-H28,1.075

angle,value (degrees)
N1-C2-O3,123.7
N1-C2-C4,114.8
O3-C2-C4,121.4
C2-C4-N5,121.1
C2-C4-C8,133.5
N5-C4-C8,105.4
C4-N5-N6,113.4
N5-N6-C7,105.3
N6-C7-C8,110.5
C7-C8-O9,130.8
C7-C8-C4,105.4
O9-C8-C4,123.8
C8-O9-C10,115.2
O9-C10-C11,112.0

## NC(=O)c1c(C(F)F)cnn1CCO[C@H]1COc2[nH]ccc21

bond,length (Å)
N1-C2,1.355
C2=O3,1.220
C2-C4,1.487
C4:C5,1.387
C5-C6,1.486
C6-F7,1.371
C6-F8,1.362
C5:C9,1.399
C9:N10,1.329
N10:N11,1.345
N11-C12,1.454
C12-C13,1.517
C13-O14,1.419
O14-C15,1.443
C15-C16,1.539
C16-O17,1.455
O17-C18,1.351
C18:N19,1.346
N19:C20,1.393
C20:C21,1.372
C21:C22,1.432
N11:C4,1.361
C22-C15,1.490
C22:C18,1.360
N1-H23,1.013
N1-H24,1.006
C6-H25,1.084
C9-H26,1.076
C12-H27,1.087
C12-H28,1.087
C13-H29,1.091
C13-H30,1.093
C15-H31,1.091
C16-H32,1.086
C16-H33,1.089
N19-H34,1.003
C20-H35,1.074
C21-H36,1.076

angle,value (degrees)
N1-C2-O3,123.3
N1-C2-C4,117.8
O3-C2-C4,118.9
C2-C4-C5,125.1
C2-C4-N11,128.7
C5-C4-N11,106.1
C4-C5-C6,127.9
C4-C5-C9,105.0
C6-C5-C9,127.1
C5-C6-F7,111.0
C5-C6-F8,109.0
F7-C6-F8,106.0
C5-C9-N10,111.3
C9-N10-N11,105.5

## NC(=O)c1c(/C=N/O)c(C(F)(F)F)cc2ocnc12

bond,length (Å)
N1-C2,1.352
C2=O3,1.218
C2-C4,1.505
C4:C5,1.402
C5-C6,1.487
C6=N7,1.272
N7-O8,1.399
C5:C9,1.414
C9-C10,1.513
C10-F11,1.335
C10-F12,1.342
C10-F13,1.332
C9:C14,1.390
C14:C15,1.377
C15:O16,1.368
O16:C17,1.354
C17:N18,1.287
N18:C19,1.401
C19:C4,1.400
C19:C15,1.385
N1-H20,1.007
N1-H21,1.004
C6-H22,1.083
O8-H23,0.960
C14-H24,1.078
C17-H25,1.076

angle,value (degrees)
N1-C2-O3,122.8
N1-C2-C4,115.9
O3-C2-C4,121.3
C2-C4-C5,120.3
C2-C4-C19,122.9
C5-C4-C19,116.9
C4-C5-C6,120.2
C4-C5-C9,120.4
C6-C5-C9,119.4
C5-C6-N7,117.1
C6-N7-O8,110.2
C5-C9-C10,120.7
C5-C9-C14,122.5
C10-C9-C14,116.8

## NC(=O)c1c(CCO)ccc(SC/N=C(\O)c2ccccc2)c1Cl

bond,length (Å)
N1-C2,1.358
C2=O3,1.216
C2-C4,1.506
C4:C5,1.401
C5-C6,1.502
C6-C7,1.530
C7-O8,1.418
C5:C9,1.392
C9:C10,1.386
C10:C11,1.394
C11-S12,1.766
S12-C13,1.864
C13-N14,1.433
N14=C15,1.276
C15-O16,1.352
C15-C17,1.477
C17:C18,1.395
C18:C19,1.391
C19:C20,1.390
C20:C21,1.393
C21:C22,1.387
C11:C23,1.399
C23-Cl24,1.729
C23:C4,1.394
C22:C17,1.397
N1-H25,1.005
N1-H26,1.003
C6-H27,1.090
C6-H28,1.090
C7-H29,1.090
C7-H30,1.090
O8-H31,0.959
C9-H32,1.082
C10-H33,1.081
C13-H34,1.095
C13-H35,1.084
O16-H36,0.971
C18-H37,1.080
C19-H38,1.081
C20-H39,1.081
C21-H40,1.081
C22-H41,1.080

angle,value (degrees)
N1-C2-O3,123.0
N1-C2-C4,115.1
O3-C2-C4,121.8
C2-C4-C5,118.7
C2-C4-C23,121.2
C5-C4-C23,120.1
C4-C5-C6,121.6
C4-C5-C9,118.5
C6-C5-C9,119.8
C5-C6-C7,110.1
C6-C7-O8,111.7
C5-C9-C10,121.0
C9-C10-C11,121.0
C10-C11-S12,118.5